Bonds broken and formed, calculated (gas phase, 298.15 K, bond dissociation enthalpies in kcal/mol, from a machine-learned potential, ±0.5 kcal/mol)

Nc1ncc(C2CC2)cn1 + ClCl (chlorine) → Nc1ncc(C2CC2)c(Cl)n1 + Cl (hydrogen chloride): ΔH -31.8 kcal/mol
  broken: C-H in Nc1ncc(C2CC2)cn1 105.2, Cl-Cl in ClCl (chlorine) 57.8
  formed: C-Cl in Nc1ncc(C2CC2)c(Cl)n1 91.8, H-Cl in Cl (hydrogen chloride) 103.0